Electron affinities of radicals, calculated (gas phase, 298.15 K, ±0.5 kcal/mol)

{"radical": "[CH2]C(=O)c1cccc(CCC=C)c1", "anion": "C=CCCc1cccc(C([CH2-])=O)c1", "electron_affinity_kcal_per_mol": 48.3}
{"radical": "O=C([CH]c1ccc(F)cc1)NO", "anion": "O=C([CH-]c1ccc(F)cc1)NO", "electron_affinity_kcal_per_mol": 52.7}
{"radical": "O=C(Cc1ccc(F)cc1)[N]O", "anion": "O=C(Cc1ccc(F)cc1)[N-]O", "electron_affinity_kcal_per_mol": 62.0}
{"radical": "[O]NC(=O)Cc1ccc(F)cc1", "anion": "O=C(Cc1ccc(F)cc1)N[O-]", "electron_affinity_kcal_per_mol": 45.6}
{"radical": "C=CC1=N[N]C(Cc2ccccc2)=C1", "anion": "C=Cc1cc(Cc2ccccc2)[n-]n1", "electron_affinity_kcal_per_mol": 66.7}
{"radical": "[C]#CCCC(O)CC(=O)O", "anion": "[C-]#CCCC(O)CC(=O)O", "electron_affinity_kcal_per_mol": 86.0}
{"radical": "C#CCCC(O)[CH]C(=O)O", "anion": "C#CCCC(O)[CH-]C(=O)O", "electron_affinity_kcal_per_mol": 53.2}
{"radical": "C#CCCC(O)CC([O])=O", "anion": "C#CCCC(O)CC(=O)[O-]", "electron_affinity_kcal_per_mol": 92.4}